Calculated positions (Å), relaxed molecules. Atoms in no particular order

atom,x (Å),y (Å),z (Å)
N1,3.07,1.94,4.82
H2,3.74,2.58,4.43
H3,-0.65,-0.41,3.64
C4,0.30,0.00,3.34
H5,3.71,1.46,2.30
C6,-0.61,-1.91,-0.95
N7,-3.04,1.56,-6.39
C8,-1.03,0.26,-2.19
H9,-1.47,2.04,-3.31
H10,-2.63,-1.66,-5.14
H11,2.36,0.18,0.67
C12,2.75,1.06,2.59
C13,0.76,-0.20,2.04
H14,2.57,2.35,5.59
H15,-0.58,0.80,-1.37
C16,2.28,1.26,3.89
H17,-1.74,-2.89,-3.19
H18,-1.48,-2.27,-0.38
C19,-0.05,-0.96,1.09
C20,-2.11,0.27,-4.34
C21,-1.11,-1.13,-2.14
C22,1.05,0.72,4.26
N23,0.28,-1.13,-0.12
C24,-1.53,0.96,-3.28
C25,2.00,0.34,1.68
H26,0.68,0.87,5.27
C27,-2.18,-1.13,-4.31
H28,-0.07,-2.78,-1.31
C29,-1.68,-1.81,-3.21
C30,-2.62,0.98,-5.47
H31,-0.98,-1.38,1.49

Bonds of each atom but hydrogen, with their lengths:
N1: H2 1.01, H14 1.01, C16 1.40
C4: H3 1.08, C13 1.39, C22 1.39
C6: H18 1.10, C21 1.51, N23 1.45, H28 1.09
N7: C30 1.17
C8: H15 1.08, C21 1.39, C24 1.39
C12: H5 1.08, C16 1.40, C25 1.38
C13: C4 1.39, C19 1.46, C25 1.40
C16: N1 1.40, C12 1.40, C22 1.39
C19: C13 1.46, N23 1.27, H31 1.10
C20: C24 1.39, C27 1.40, C30 1.43
C21: C6 1.51, C8 1.39, C29 1.39
C22: C4 1.39, C16 1.39, H26 1.09
N23: C6 1.45, C19 1.27
C24: C8 1.39, H9 1.08, C20 1.39
C25: H11 1.08, C12 1.38, C13 1.40
C27: H10 1.08, C20 1.40, C29 1.39
C29: H17 1.08, C21 1.39, C27 1.39
C30: N7 1.17, C20 1.43

Double bond: C19=N23
Triple bond: N7#C30
Aromatic bonds: C4:C13, C4:C22, C8:C21, C8:C24, C12:C16, C12:C25, C13:C25, C16:C22, C20:C24, C20:C27, C21:C29, C27:C29

SMILES: N#Cc1ccc(C/N=C/c2ccc(N)cc2)cc1

Atoms in the order of the SMILES: N7, C30, C20, C24, C8, C21, C6, N23, C19, C13, C4, C22, C16, N1, C12, C25, C29, C27


atom,x (Å),y (Å),z (Å)
H1,1.65,-1.84,-0.44
H2,2.16,2.82,-2.24
Si3,-0.32,-0.94,0.76
H4,-2.57,-0.88,1.79
C5,0.11,2.31,-1.90
C6,1.11,3.01,-2.44
C7,0.69,-2.25,-0.10
H8,0.17,-2.64,-0.98
H9,1.39,0.99,-0.76
C10,-0.63,0.48,-0.42
C11,0.35,1.21,-0.98
C12,-1.97,-1.64,1.29
H13,0.83,-1.11,2.95
H14,0.05,0.46,2.77
Br15,0.83,4.44,-3.63
H16,1.57,0.14,1.94
C17,0.62,-0.30,2.24
H18,-1.66,0.75,-0.68
H19,-0.91,2.56,-2.14
H20,-2.53,-2.01,0.43
H21,0.91,-3.08,0.56
H22,-1.84,-2.47,1.98

Bonds of each atom but hydrogen, with their lengths:
Si3: C7 1.86, C10 1.87, C12 1.87, C17 1.87
C5: C6 1.33, C11 1.45, H19 1.08
C6: H2 1.09, C5 1.33, Br15 1.88
C7: H1 1.10, Si3 1.86, H8 1.09, H21 1.08
C10: Si3 1.87, C11 1.34, H18 1.10
C11: C5 1.45, H9 1.09, C10 1.34
C12: Si3 1.87, H4 1.09, H20 1.09, H22 1.09
Br15: C6 1.88
C17: Si3 1.87, H13 1.10, H14 1.09, H16 1.09

Double bonds: C5=C6, C10=C11

SMILES: C[Si](C)(C)/C=C/C=C/Br

Atoms in the order of the SMILES: C17, Si3, C7, C12, C10, C11, C5, C6, Br15


atom,x (Å),y (Å),z (Å)
C1,0.73,1.71,-0.70
C2,1.06,-2.20,-0.37
C3,1.97,1.88,-1.15
H4,1.65,-3.01,-0.72
C5,0.39,1.14,0.65
H6,-0.12,1.99,-1.32
C7,-2.36,-1.42,0.65
C8,-0.38,-0.15,0.51
H9,1.31,0.96,1.21
C10,0.38,-1.29,0.03
H11,-2.79,-1.68,1.62
H12,-3.19,-1.23,-0.03
H13,2.15,2.30,-2.13
N14,-1.62,-0.18,0.80
H15,-0.25,1.82,1.21
H16,2.82,1.61,-0.55
H17,-1.77,-2.25,0.28

Bonds of each atom but hydrogen, with their lengths:
C1: C3 1.33, C5 1.50, H6 1.09
C2: H4 1.06, C10 1.20
C3: C1 1.33, H13 1.08, H16 1.07
C5: C1 1.50, C8 1.51, H9 1.09, H15 1.09
C7: H11 1.09, H12 1.09, N14 1.45, H17 1.08
C8: C5 1.51, C10 1.45, N14 1.27
C10: C2 1.20, C8 1.45
N14: C7 1.45, C8 1.27

Double bonds: C1=C3, C8=N14
Triple bond: C2#C10

SMILES: C#C/C(CC=C)=N\C

Atoms in the order of the SMILES: C2, C10, C8, C5, C1, C3, N14, C7


atom,x (Å),y (Å),z (Å)
F1,1.46,-1.25,-0.21
O2,-1.15,-0.33,-2.35
C3,-0.16,-0.86,-1.91
H4,1.17,0.09,1.94
C5,-0.21,0.31,0.29
H6,-1.21,2.02,2.10
H7,0.02,-1.97,-3.86
C8,0.28,0.61,1.61
C9,0.35,-0.57,-0.55
S10,0.82,-2.05,-2.80
C11,-0.32,1.49,2.42
H12,0.06,1.71,3.40
H13,-1.10,0.80,-0.08

Bonds of each atom but hydrogen, with their lengths:
F1: C9 1.35
O2: C3 1.21
C3: O2 1.21, C9 1.48, S10 1.78
C5: C8 1.44, C9 1.34, H13 1.08
C8: H4 1.08, C5 1.44, C11 1.34
C9: F1 1.35, C3 1.48, C5 1.34
S10: C3 1.78, H7 1.33
C11: H6 1.08, C8 1.34, H12 1.07

Double bonds: O2=C3, C5=C9, C8=C11

SMILES: C=C/C=C(\F)C(=O)S

Atoms in the order of the SMILES: C11, C8, C5, C9, F1, C3, O2, S10


atom,x (Å),y (Å),z (Å)
C1,-1.77,-0.95,-0.19
H2,0.25,0.42,-2.03
H3,0.37,-1.08,-0.13
O4,3.28,1.10,1.59
O5,2.23,0.87,-0.60
H6,-1.97,-1.48,1.92
C7,-1.92,-1.63,-1.54
C8,-0.09,0.79,-1.07
H9,0.24,-0.16,2.05
H10,-2.52,-0.15,-0.11
H11,2.40,1.44,1.83
H12,-2.99,-2.41,0.83
C13,-2.01,-1.95,0.94
H14,1.13,2.62,-0.68
S15,3.52,1.49,0.09
C16,-0.21,0.45,1.27
C17,0.99,1.58,-0.37
H18,-1.15,0.86,1.64
H19,-0.96,1.44,-1.22
O20,0.66,1.57,0.99
H21,-1.80,-0.92,-2.37
O22,3.46,2.90,-0.05
H23,-1.17,-2.41,-1.66
C24,-0.40,-0.30,-0.05
O25,4.61,0.73,-0.36
H26,-1.26,-2.74,0.91
H27,-2.90,-2.09,-1.64

Bonds of each atom but hydrogen, with their lengths:
C1: C7 1.52, H10 1.10, C13 1.53, C24 1.52
O4: H11 0.97, S15 1.57
O5: S15 1.59, C17 1.45
C7: C1 1.52, H21 1.10, H23 1.09, H27 1.09
C8: H2 1.08, C17 1.51, H19 1.10, C24 1.52
C13: C1 1.53, H6 1.09, H12 1.09, H26 1.09
S15: O4 1.57, O5 1.59, O22 1.42, O25 1.40
C16: H9 1.09, H18 1.09, O20 1.45, C24 1.53
C17: O5 1.45, C8 1.51, H14 1.09, O20 1.40
O20: C16 1.45, C17 1.40
O22: S15 1.42
C24: C1 1.52, H3 1.10, C8 1.52, C16 1.53
O25: S15 1.40

Double bonds: S15=O22, S15=O25

SMILES: CC(C)[C@@H]1CO[C@@H](OS(=O)(=O)O)C1

Atoms in the order of the SMILES: C7, C1, C13, C24, C16, O20, C17, O5, S15, O22, O25, O4, C8


atom,x (Å),y (Å),z (Å)
H1,-0.72,-1.67,1.27
H2,0.16,-0.62,-2.74
C3,-0.30,2.07,-1.45
H4,-1.72,0.76,0.78
C5,0.29,-0.42,-1.68
H6,2.21,0.57,2.57
H7,0.67,2.29,-1.01
H8,-0.34,-2.51,-1.39
H9,1.31,-0.05,-1.55
O10,0.33,0.74,0.95
C11,1.39,-0.13,2.75
C12,-0.86,0.28,0.31
C13,0.06,-1.68,-0.81
H14,1.29,-0.30,3.82
H15,-1.02,2.77,-1.04
C16,-0.93,-1.24,0.29
H17,1.00,-2.01,-0.37
O18,0.16,0.44,2.36
H19,-1.95,-1.53,0.03
H20,-1.68,0.44,-1.62
H21,-0.23,2.24,-2.53
C22,-0.70,0.63,-1.17
H23,1.58,-1.07,2.23

Bonds of each atom but hydrogen, with their lengths:
C3: H7 1.09, H15 1.08, H21 1.10, C22 1.52
C5: H2 1.09, H9 1.09, C13 1.55, C22 1.53
O10: C12 1.43, O18 1.45
C11: H6 1.09, H14 1.09, O18 1.41, H23 1.09
C12: H4 1.09, O10 1.43, C16 1.52, C22 1.53
C13: C5 1.55, H8 1.09, C16 1.54, H17 1.09
C16: H1 1.09, C12 1.52, C13 1.54, H19 1.09
O18: O10 1.45, C11 1.41
C22: C3 1.52, C5 1.53, C12 1.53, H20 1.09

SMILES: COO[C@@H]1CCC[C@@H]1C

Atoms in the order of the SMILES: C11, O18, O10, C12, C16, C13, C5, C22, C3